**Deprotonation enthalpies (computed, gas phase, 298.15 K, ±0.6 kcal/mol)**

**CC(=O)C12CCCCC1C2**

ion formed,atom,deprotonation enthalpy (kcal/mol)
[CH2-]C(=O)C12CCCCC1C2,C,367.0

**CC(=O)C12CSCOC1CCC(CNc1cnncc1Cl)C2**

ion formed,atom,deprotonation enthalpy (kcal/mol)
CC(=O)C12CSCOC1CCC(C[N-]c1cnncc1Cl)C2,N,339.8
[CH2-]C(=O)C12CSCOC1CCC(CNc1cnncc1Cl)C2,C,352.8

**CC(=O)C1C(Br)C1CO**

ion formed,atom,deprotonation enthalpy (kcal/mol)
[CH2-]C(=O)C1C(Br)C1CO,C,350.1
CC(=O)[C-]1C(Br)C1CO,C,352.5
CC(=O)C1C(Br)C1C[O-],O,363.1

**CC(=O)C1C(CCO)C1NC(=O)c1cnncc1Nc1csnn1**

ion formed,atom,deprotonation enthalpy (kcal/mol)
CC(=O)C1C(CCO)C1NC(=O)c1cnncc1[N-]c1csnn1,N,320.6
CC(=O)C1C(CCO)C1[N-]C(=O)c1cnncc1Nc1csnn1,N,321.9
[CH2-]C(=O)C1C(CCO)C1NC(=O)c1cnncc1Nc1csnn1,C,341.5
CC(=O)[C-]1C(CCO)C1NC(=O)c1cnncc1Nc1csnn1,C,355.5